## Conformers of NCc1cc(OCCB(O)O)c2cn[nH]c2c1, calculated (isolated molecules, atoms numbered as in the SMILES, hydrogens last, from a machine-learned potential, ±0.1 kcal/mol)

{"conformer": "1", "shape": "H18-N1-C2-C3 177°; N1-C2-C3-C4 -48°; C4-C5-O6-C7 0°; C5-O6-C7-C8 180°; O6-C7-C8-B9 56°", "delta_e_kcal_per_mol": 0.00}
{"conformer": "2", "shape": "H18-N1-C2-C3 -56°; N1-C2-C3-C4 -75°; C4-C5-O6-C7 0°; C5-O6-C7-C8 179°; O6-C7-C8-B9 58°", "delta_e_kcal_per_mol": 3.22}
{"conformer": "3", "shape": "H18-N1-C2-C3 70°; N1-C2-C3-C4 -161°; C4-C5-O6-C7 -13°; C5-O6-C7-C8 -70°; O6-C7-C8-B9 -46°", "delta_e_kcal_per_mol": 3.50}
{"conformer": "4", "shape": "H18-N1-C2-C3 -55°; N1-C2-C3-C4 -74°; C4-C5-O6-C7 -1°; C5-O6-C7-C8 -179°; O6-C7-C8-B9 -179°", "delta_e_kcal_per_mol": 5.17}
{"conformer": "5", "shape": "H18-N1-C2-C3 65°; N1-C2-C3-C4 47°; C4-C5-O6-C7 -1°; C5-O6-C7-C8 -179°; O6-C7-C8-B9 178°", "delta_e_kcal_per_mol": 5.94}